Bond lengths and angles, computed (gas phase, atoms numbered as in the SMILES, hydrogens last):

CC(=O)O[C@H]1C=C[C@H](CN)C=C1

bond	length (Å)
C1-C2	1.500
C2=O3	1.205
C2-O4	1.346
O4-C5	1.455
C5-C6	1.495
C6=C7	1.333
C7-C8	1.495
C8-C9	1.548
C9-N10	1.452
C8-C11	1.495
C11=C12	1.332
C12-C5	1.492

angle	value (degrees)
C1-C2-O3	125.5
C1-C2-O4	110.7
O3-C2-O4	123.8
C2-O4-C5	115.8
O4-C5-C6	109.8
O4-C5-C12	105.9
C6-C5-C12	113.4
C5-C6-C7	122.7
C6-C7-C8	124.0
C7-C8-C9	110.5
C7-C8-C11	112.2
C9-C8-C11	110.6
C8-C9-N10	116.0
C8-C11-C12	123.9

C[Si](C)(C)[C@@H](c1ccccc1)[N+](=O)[O-]

bond	length (Å)
C1-Si2	1.858
Si2-C3	1.862
Si2-C4	1.862
Si2-C5	1.922
C5-C6	1.505
C6:C7	1.397
C7:C8	1.390
C8:C9	1.391
C9:C10	1.389
C10:C11	1.390
C5-N12	1.492
N12=O13	1.225
N12-O14	1.222
C11:C6	1.396

angle	value (degrees)
C1-Si2-C3	111.1
C1-Si2-C4	111.1
C1-Si2-C5	111.0
C3-Si2-C4	112.1
C3-Si2-C5	104.7
C4-Si2-C5	106.6
Si2-C5-C6	113.6
Si2-C5-N12	108.7
C6-C5-N12	113.8
C5-C6-C7	123.5
C5-C6-C11	117.6
C7-C6-C11	118.9
C6-C7-C8	120.1
C7-C8-C9	120.6